Computed effects of one substituent (gas phase, 298.15 K, machine-learned potential, ±0.02 eV)

Bond dissociation enthalpy:

substituent    molecule         product                  bond dissociation enthalpy (eV)
vinyl          C=CC(CN)CC(N)=O  C=C[CH]CC(N)=O + [CH2]N  2.992
amino          NCC(N)CC(N)=O    [CH2]N + N[CH]CC(N)=O    3.368
methyl         CC(CN)CC(N)=O    C[CH]CC(N)=O + [CH2]N    3.598
ethyl          CCC(CN)CC(N)=O   CC[CH]CC(N)=O + [CH2]N   3.607
hydroxymethyl  NCC(CO)CC(N)=O   [CH2]N + NC(=O)C[CH]CO   3.631

substituent     molecule          product                    bond dissociation enthalpy (eV)
cyano           C#CCSCC#N         C#CCS[CH]C#N + [H]         3.747
tert-butyl      C#CCSCC(C)(C)C    C#CCS[CH]C(C)(C)C + [H]    4.087
aminomethyl     C#CCSCCN          C#CCS[CH]CN + [H]          4.093
methylsulfonyl  C#CCSCS(C)(=O)=O  C#CCS[CH]S(C)(=O)=O + [H]  4.097
fluoro          C#CCSCF           C#CCS[CH]F + [H]           4.211

Deprotonation enthalpy:

substituent  molecule              product                   deprotonation enthalpy (eV)
cyano        CCN1CCC(C#N)CC1=O     CCN1CCC(C#N)[CH-]C1=O     15.749
carbamoyl    CCN1CCC(C(N)=O)CC1=O  CCN1CCC(C(N)=O)[CH-]C1=O  15.760
acetyl       CCN1CCC(C(C)=O)CC1=O  CCN1CCC(C(C)=O)[CH-]C1=O  15.902
ethynyl      C#CC1CCN(CC)C(=O)C1   C#CC1[CH-]C(=O)N(CC)CC1   16.125
methyl       CCN1CCC(C)CC1=O       CCN1CCC(C)[CH-]C1=O       16.289